## Computed geometry and vibrations of CP(C)C[C@@H](Cc1ccccc1)N=O, C11H16NOP (isolated molecules, Å, at the energy minimum)

Harmonic vibrations (cm^-1): 26, 34, 54, 70, 99, 120, 129, 189, 197, 211, 253, 261, 269, 314, 330, 401, 413, 457, 496, 616, 628, 635, 693, 714, 730, 748, 768, 797, 819, 826, 842, 866, 877, 915, 933, 942, 965, 991, 994, 1007, 1018, 1051, 1100, 1117, 1165, 1174, 1202, 1203, 1232, 1236, 1278, 1316, 1330, 1332, 1352, 1371, 1380, 1458, 1468, 1470, 1477, 1480, 1482, 1490, 1534, 1597, 1632, 1654, 3021, 3023, 3025, 3033, 3056, 3088, 3107, 3111, 3113, 3123, 3127, 3171, 3174, 3186, 3195, 3206
Zero-point energy: 155.8 kcal/mol
Entropy at 298.15 K (vibrations below 60 cm^-1 counted as 60): 518.1 J/(mol K)
Rotational constants (GHz): 0.899, 0.409, 0.330

30
CP(C)C[C@@H](Cc1ccccc1)N=O
C 2.008 -2.756 -1.976
H 2.277 1.521 1.857
H -0.818 4.143 1.666
C 0.735 -3.274 -1.756
C 1.126 -0.526 -1.741
C -0.336 -2.418 -1.528
C -0.463 0.415 1.156
H 0.359 -0.290 1.012
C -1.139 3.103 1.610
H -1.078 0.887 -1.609
H 3.184 -0.969 -2.149
H -1.324 -2.827 -1.359
C -0.152 -1.034 -1.513
C -1.626 0.021 0.272
H -1.351 2.743 2.619
P 0.177 2.110 0.796
H 1.278 0.546 -1.733
H 1.843 3.198 2.183
C -1.304 -0.108 -1.228
H -2.456 0.731 0.363
H 0.576 -4.343 -1.763
H 1.048 1.891 3.084
H -2.054 3.073 1.021
H -2.205 -0.460 -1.732
H -0.758 0.354 2.206
C 1.452 2.184 2.113
C 2.200 -1.380 -1.972
H 2.841 -3.421 -2.153
N -2.281 -1.273 0.664
O -1.760 -1.844 1.588